Computed conformers (isolated molecules, atoms numbered as in the SMILES, hydrogens last, ±0.1 kcal/mol)

C=C/N=C\C=C\O:

{"conformer": "1", "shape": "C1-C2-N3-C4 180°; N3-C4-C5-C6 -179°; C5-C6-O7-H14 0°", "delta_e_kcal_per_mol": 0.00}
{"conformer": "2", "shape": "C1-C2-N3-C4 -180°; N3-C4-C5-C6 -180°; C5-C6-O7-H14 -180°", "delta_e_kcal_per_mol": 0.89}
{"conformer": "3", "shape": "C1-C2-N3-C4 153°; N3-C4-C5-C6 -31°; C5-C6-O7-H14 -2°", "delta_e_kcal_per_mol": 3.26}
{"conformer": "4", "shape": "C1-C2-N3-C4 152°; N3-C4-C5-C6 -31°; C5-C6-O7-H14 178°", "delta_e_kcal_per_mol": 4.05}

O=[N+]([O-])OCc1cccs1:

{"conformer": "1", "shape": "O1-N2-O4-C5 -8°; N2-O4-C5-C6 -78°; O4-C5-C6-C7 99°", "delta_e_kcal_per_mol": 0.00}
{"conformer": "2", "shape": "O1-N2-O4-C5 -5°; N2-O4-C5-C6 -82°; O4-C5-C6-C7 -95°", "delta_e_kcal_per_mol": 0.22}
{"conformer": "3", "shape": "O1-N2-O4-C5 -1°; N2-O4-C5-C6 -179°; O4-C5-C6-C7 -101°", "delta_e_kcal_per_mol": 0.63}